Conformers, calculated (isolated molecules, atoms numbered as in the SMILES, hydrogens last, ±0.004 eV):

COC(=O)/N=C\C=C\c1ccco1:

conformer: shape | energy above the lowest (eV)
- 1: C1-O2-C3-O4 -1°; O2-C3-N5-C6 106°; N5-C6-C7-C8 -179°; C7-C8-C9-C10 179° | 0.000
- 2: C1-O2-C3-O4 -1°; O2-C3-N5-C6 112°; N5-C6-C7-C8 -178°; C7-C8-C9-C10 0° | 0.046
- 3: C1-O2-C3-O4 1°; O2-C3-N5-C6 -106°; N5-C6-C7-C8 178°; C7-C8-C9-C10 -1° | 0.047
- 4: C1-O2-C3-O4 0°; O2-C3-N5-C6 88°; N5-C6-C7-C8 32°; C7-C8-C9-C10 -178° | 0.121

CO/C=C/C=N:

- 1: C1-O2-C3-C4 0°; C3-C4-C5-N6 180° | 0.000
- 2: C1-O2-C3-C4 0°; C3-C4-C5-N6 -180° | 0.040
- 3: C1-O2-C3-C4 0°; C3-C4-C5-N6 -1° | 0.108
- 4: C1-O2-C3-C4 -174°; C3-C4-C5-N6 180° | 0.109
- 5: C1-O2-C3-C4 176°; C3-C4-C5-N6 180° | 0.128

CO/C=C\C=N:

- 1: C1-O2-C3-C4 -175°; C3-C4-C5-N6 -180° | 0.000
- 2: C1-O2-C3-C4 -174°; C3-C4-C5-N6 -179° | 0.034
- 3: C1-O2-C3-C4 176°; C3-C4-C5-N6 0° | 0.074
- 4: C1-O2-C3-C4 0°; C3-C4-C5-N6 180° | 0.116
- 5: C1-O2-C3-C4 1°; C3-C4-C5-N6 179° | 0.128

CO/C=C/C=N/C#N:

- 1: C1-O2-C3-C4 0°; C3-C4-C5-N6 -180° | 0.000
- 2: C1-O2-C3-C4 178°; C3-C4-C5-N6 -180° | 0.093
- 3: C1-O2-C3-C4 0°; C3-C4-C5-N6 -1° | 0.104
- 4: C1-O2-C3-C4 180°; C3-C4-C5-N6 0° | 0.167

CO/C=C/C=N\C#N:

- 1: C1-O2-C3-C4 0°; C3-C4-C5-N6 180° | 0.000
- 2: C1-O2-C3-C4 -178°; C3-C4-C5-N6 -180° | 0.118
- 3: C1-O2-C3-C4 0°; C3-C4-C5-N6 0° | 0.163

CO/C=C\C=N/C#N:

- 1: C1-O2-C3-C4 178°; C3-C4-C5-N6 -179° | 0.000
- 2: C1-O2-C3-C4 -1°; C3-C4-C5-N6 -179° | 0.122
- 3: C1-O2-C3-C4 -156°; C3-C4-C5-N6 39° | 0.162